Calculated positions (Å), relaxed molecules. Atoms in the order of the SMILES, hydrogens last

## CC[C@H]1CC[C@H](Cl)C1=O

C6 [C@H]: H20, Cl7, C8 anticlockwise seen from C5

Positions:
C1 -1.116 0.522 2.386
C2 -0.943 -0.542 1.312
C3 -0.473 0.041 -0.010
C4 0.923 0.670 -0.031
C5 1.327 0.625 -1.510
C6 0.852 -0.752 -1.944
Cl7 0.598 -0.936 -3.685
C8 -0.427 -0.986 -1.134
O9 -1.242 -1.844 -1.346
H10 -1.830 1.281 2.066
H11 -0.173 1.023 2.606
H12 -1.484 0.087 3.313
H13 -0.219 -1.292 1.642
H14 -1.882 -1.068 1.143
H15 -1.198 0.794 -0.346
H16 0.942 1.680 0.371
H17 1.607 0.062 0.566
H18 0.781 1.384 -2.071
H19 2.390 0.774 -1.681
H20 1.568 -1.520 -1.647

## C=C[C@H]1C(=O)NC(=O)[C@@H]1SC

Positions:
C1 -2.303 0.093 -1.409
C2 -2.054 0.807 -0.314
C3 -0.706 0.950 0.323
C4 -0.792 0.986 1.844
O5 -1.596 1.579 2.515
N6 0.255 0.226 2.333
C7 0.986 -0.438 1.365
O8 1.935 -1.145 1.581
C9 0.333 -0.134 0.022
S10 1.495 0.419 -1.239
C11 2.391 -1.110 -1.561
H12 -3.299 0.045 -1.821
H13 -1.523 -0.443 -1.935
H14 -2.848 1.358 0.175
H15 -0.294 1.930 0.051
H16 0.449 0.135 3.318
H17 -0.154 -1.052 -0.315
H18 3.095 -0.885 -2.358
H19 1.707 -1.886 -1.901
H20 2.923 -1.438 -0.674

## N#CCCC(=O)O/N=C/F

N8=C9 E: O7 and F10 on opposite sides

Positions:
N1 -0.645 -3.852 1.085
C2 -0.925 -2.902 0.489
C3 -1.251 -1.684 -0.251
C4 -0.242 -0.582 0.056
C5 -0.599 0.658 -0.718
O6 -1.531 0.764 -1.458
O7 0.201 1.762 -0.563
N8 1.281 1.544 0.316
C9 1.943 2.618 0.389
F10 3.007 2.631 1.162
H11 -2.257 -1.365 0.014
H12 -1.261 -1.908 -1.315
H13 0.772 -0.888 -0.199
H14 -0.222 -0.346 1.119
H15 1.730 3.547 -0.124

## C=CCOC(=S)Cc1ccc(Cl)cc1

Positions:
C1 1.368 -1.926 -0.167
C2 2.523 -1.564 0.382
C3 2.774 -0.285 1.116
O4 1.613 0.553 1.153
C5 1.406 1.422 0.163
S6 2.399 1.722 -1.091
C7 0.056 2.069 0.351
C8 -1.024 1.088 -0.037
C9 -1.357 0.910 -1.379
C10 -2.301 -0.036 -1.760
C11 -2.913 -0.810 -0.783
Cl12 -4.091 -1.990 -1.247
C13 -2.600 -0.651 0.560
C14 -1.654 0.300 0.924
H15 1.274 -2.872 -0.678
H16 0.493 -1.292 -0.122
H17 3.385 -2.219 0.324
H18 3.598 0.264 0.661
H19 3.006 -0.482 2.161
H20 -0.054 2.349 1.398
H21 0.009 2.959 -0.268
H22 -0.862 1.507 -2.135
H23 -2.560 -0.175 -2.798
H24 -3.088 -1.262 1.304
H25 -1.396 0.422 1.967